Enthalpies of isomers (computed, gas phase, 298.15 K)

C10H10F3NO (±0.7 kcal/mol)

{"isomer": "FC(F)(F)c1ccc(N2CCCO2)cc1", "delta_h_relative_to_the_lowest_isomer_listed_kcal_per_mol": 43.7}
{"isomer": "COc1ccc(C(=N)CC(F)(F)F)cc1", "delta_h_relative_to_the_lowest_isomer_listed_kcal_per_mol": 14.8}
{"isomer": "Cc1ccc([C@H]2N[C@H]2OC(F)(F)F)cc1", "delta_h_relative_to_the_lowest_isomer_listed_kcal_per_mol": 24.1}
{"isomer": "COc1ccc([C@H]2N[C@@H]2C(F)(F)F)cc1", "delta_h_relative_to_the_lowest_isomer_listed_kcal_per_mol": 33.4}
{"isomer": "Cc1ccc(C(=N)COC(F)(F)F)cc1", "delta_h_relative_to_the_lowest_isomer_listed_kcal_per_mol": 6.2}
{"isomer": "OC[C@H]1N[C@@H]1c1ccc(C(F)(F)F)cc1", "delta_h_relative_to_the_lowest_isomer_listed_kcal_per_mol": 26.5}
{"isomer": "NC[C@H]1O[C@@H]1c1ccc(C(F)(F)F)cc1", "delta_h_relative_to_the_lowest_isomer_listed_kcal_per_mol": 25.9}
{"isomer": "COc1ccc(CC(=N)C(F)(F)F)cc1", "delta_h_relative_to_the_lowest_isomer_listed_kcal_per_mol": 20.0}
{"isomer": "CO[C@H]1CN1c1ccc(C(F)(F)F)cc1", "delta_h_relative_to_the_lowest_isomer_listed_kcal_per_mol": 38.1}
{"isomer": "FC(F)(F)O[N@]1C[C@H]1Cc1ccccc1", "delta_h_relative_to_the_lowest_isomer_listed_kcal_per_mol": 57.2}
{"isomer": "Cc1ccc(CC(=N)OC(F)(F)F)cc1", "delta_h_relative_to_the_lowest_isomer_listed_kcal_per_mol": 0.0}
{"isomer": "COC(=N)Cc1ccc(C(F)(F)F)cc1", "delta_h_relative_to_the_lowest_isomer_listed_kcal_per_mol": 5.6}

C11H12O3 (±0.2 kcal/mol)

{"isomer": "COc1ccc([C@H](O)/C=C/C=O)cc1", "delta_h_relative_to_the_lowest_isomer_listed_kcal_per_mol": 0.0}
{"isomer": "COc1ccc([C@H](O)/C=C\\C=O)cc1", "delta_h_relative_to_the_lowest_isomer_listed_kcal_per_mol": 2.8}

C9H12O (±0.2 kcal/mol)

{"isomer": "C=CC/C=C\\C(=O)CC=C", "delta_h_relative_to_the_lowest_isomer_listed_kcal_per_mol": 1.7}
{"isomer": "C=CC/C=C/C(=O)CC=C", "delta_h_relative_to_the_lowest_isomer_listed_kcal_per_mol": 0.0}

C10H12O3 (±0.2 kcal/mol)

{"isomer": "C=C/C=C(\\CC(=O)O)C(=O)C1CC1", "delta_h_relative_to_the_lowest_isomer_listed_kcal_per_mol": 0.0}
{"isomer": "C=C/C=C(/CC(=O)O)C(=O)C1CC1", "delta_h_relative_to_the_lowest_isomer_listed_kcal_per_mol": 2.9}

C15H13NS (±0.3 kcal/mol)

{"isomer": "N#Cc1ccc([C@H]2CC[C@@H]2c2cccs2)cc1", "delta_h_relative_to_the_lowest_isomer_listed_kcal_per_mol": 0.0}
{"isomer": "N#Cc1ccc([C@H]2CC[C@H]2c2cccs2)cc1", "delta_h_relative_to_the_lowest_isomer_listed_kcal_per_mol": 1.5}

C5H13BO2Si (±0.19 kcal/mol)

{"isomer": "C[Si](C)(C)/C=C\\B(O)O", "delta_h_relative_to_the_lowest_isomer_listed_kcal_per_mol": 2.3}
{"isomer": "C[Si](C)(C)/C=C/B(O)O", "delta_h_relative_to_the_lowest_isomer_listed_kcal_per_mol": 0.0}

C4H7NO2 (±0.3 kcal/mol)

{"isomer": "CO[C@H]1N[C@@H]1C=O", "delta_h_relative_to_the_lowest_isomer_listed_kcal_per_mol": 35.0}
{"isomer": "C[C@H]1N[C@@H]1C(=O)O", "delta_h_relative_to_the_lowest_isomer_listed_kcal_per_mol": 0.0}
{"isomer": "C=CC/C(O)=N/O", "delta_h_relative_to_the_lowest_isomer_listed_kcal_per_mol": 35.1}
{"isomer": "NC[C@H]1O[C@@H]1C=O", "delta_h_relative_to_the_lowest_isomer_listed_kcal_per_mol": 29.2}
{"isomer": "O[C@H]1N[C@@H]1[C@@H]1CO1", "delta_h_relative_to_the_lowest_isomer_listed_kcal_per_mol": 47.7}

C9H19NO2Si (±0.2 kcal/mol)

{"isomer": "C[Si](C)(C)[C@H]1O[C@@H]2C[C@@H]2CN1CO", "delta_h_relative_to_the_lowest_isomer_listed_kcal_per_mol": 1.4}
{"isomer": "C[Si](C)(C)[C@H]1O[C@@H]2C[C@H]2CN1CO", "delta_h_relative_to_the_lowest_isomer_listed_kcal_per_mol": 35.8}
{"isomer": "C[Si](C)(C)[C@H]1O[C@H]2C[C@H]2CN1CO", "delta_h_relative_to_the_lowest_isomer_listed_kcal_per_mol": 0.0}